# Bonds broken and formed (calculated, isolated molecules, 298.15 K, bond dissociation enthalpies in kcal/mol, ±0.6 kcal/mol)

OCNc1cccc(-c2ccccc2)c1 + O -> OCO + Nc1cccc(-c2ccccc2)c1
Broken: C-N in OCNc1cccc(-c2ccccc2)c1 75.0, O-H in O 118.6
Formed: C-O in OCO 98.7, N-H in Nc1cccc(-c2ccccc2)c1 91.1
ΔH = 193.6 - 189.8 = 3.8 kcal/mol

OCNc1cccc(C(F)(F)F)c1 + CCl -> C + OCNc1cccc(C(F)(F)F)c1Cl
Broken: H-C in OCNc1cccc(C(F)(F)F)c1 113.2, C-Cl in CCl 83.6
Formed: H-C in C 104.7, C-Cl in OCNc1cccc(C(F)(F)F)c1Cl 95.4
ΔH = 196.8 - 200.1 = -3.3 kcal/mol